Distorted molecules: calculated positions (Å) and forces (eV/Å, ±0.009); atoms in the order of the SMILES, hydrogens last

## NC(=O)[C@H]1N[C@@H]1Oc1ccccc1

Energy above the relaxed shape: 1.04 eV

{"atoms": ["N", "C", "O", "C", "N", "C", "O", "C", "C", "C", "C", "C", "C", "H", "H", "H", "H", "H", "H", "H", "H", "H", "H"],
 "positions": [[0.26, -3.28, 2.12], [0.04, -2.84, 0.86], [0.6, -3.28, -0.13], [-0.89, -1.68, 0.76], [-1.5, -1.19, 2.02], [-0.52, -0.38, 1.36], [-1.01, 0.78, 0.76], [-0.25, 1.29, -0.27], [0.77, 0.58, -0.89], [1.46, 1.19, -1.95], [1.12, 2.46, -2.38], [0.09, 3.15, -1.75], [-0.6, 2.57, -0.69], [0.85, -4.08, 2.25], [-0.32, -2.94, 2.86], [-1.64, -1.62, -0.43], [-2.43, -0.82, 1.83], [0.43, -0.25, 1.87], [1.04, -0.42, -0.59], [2.26, 0.64, -2.43], [1.66, 2.92, -3.2], [-0.18, 4.14, -2.07], [-1.4, 3.08, -0.19]],
 "forces": [[-0.06, 0.04, 0.05], [-0.06, -0.11, -0.36], [0.02, -0.01, 0.08], [-2.43, 0.33, -3.35], [-0.01, -0.14, -0.16], [-0.08, 0.1, -0.28], [0.03, 0.01, 0.04], [0.0, -0.03, 0.02], [0.01, 0.02, -0.01], [0.03, -0.01, -0.02], [0.02, -0.02, -0.01], [0.0, 0.05, -0.02], [-0.03, -0.01, 0.02], [0.0, 0.02, -0.02], [0.01, -0.01, -0.01], [2.58, -0.23, 3.99], [-0.02, 0.01, 0.02], [0.02, 0.0, -0.01], [-0.01, -0.01, 0.0], [-0.03, 0.01, 0.02], [0.0, 0.0, 0.01], [0.0, -0.01, 0.0], [0.0, 0.0, 0.0]]}

## CC(=O)C[C@](O)(C#N)CCCO

Energy above the relaxed shape: 0.50 eV

{"atoms": ["C", "C", "O", "C", "C", "O", "C", "N", "C", "C", "C", "O", "H", "H", "H", "H", "H", "H", "H", "H", "H", "H", "H", "H", "H"],
 "positions": [[-3.09, -2.28, 0.7], [-1.77, -1.86, 0.18], [-0.96, -2.66, -0.27], [-1.39, -0.36, 0.2], [0.08, -0.04, 0.04], [0.59, -0.64, -1.09], [0.73, -0.55, 1.24], [1.23, -0.96, 2.26], [0.25, 1.47, -0.04], [1.7, 1.99, 0.15], [2.72, 1.35, -0.76], [2.33, 1.39, -2.14], [-3.91, -1.64, 0.29], [-3.27, -3.32, 0.46], [-3.1, -2.1, 1.78], [-1.89, 0.08, 1.07], [-1.97, 0.09, -0.69], [0.35, -1.55, -1.08], [-0.11, 1.75, -1.05], [-0.36, 1.94, 0.67], [1.97, 1.8, 1.26], [1.64, 3.05, -0.05], [2.91, 0.29, -0.4], [3.65, 1.93, -0.64], [1.73, 0.67, -2.25]],
 "forces": [[-1.12, 0.64, 0.09], [1.91, 0.55, -0.54], [-0.61, 0.09, 0.2], [-2.8, -0.22, -1.29], [-0.76, 0.22, 0.71], [0.84, 1.03, -1.1], [2.55, -1.81, 4.6], [-1.94, 1.57, -3.86], [1.6, -0.12, -1.68], [-0.85, -0.84, 1.59], [0.68, -0.57, 0.19], [0.8, 0.55, 0.84], [0.61, -0.42, 0.19], [-0.01, -0.08, 0.12], [0.01, -0.22, -0.17], [0.49, 0.12, 0.05], [0.89, -0.54, 1.07], [-0.36, -1.19, 0.14], [0.07, -0.11, 0.48], [-1.02, 0.6, 1.04], [-0.16, 0.47, -1.76], [0.16, 0.36, 0.14], [-0.08, 1.02, -0.56], [-0.36, -0.47, -0.33], [-0.53, -0.64, -0.15]]}